## Geometry, computed (gas phase, Å, at the energy minimum)

22
C8H11NO2
N 0.034 0.011 -0.581
C 1.980 -1.899 -1.457
H -2.016 -1.470 -0.609
O 1.156 -2.403 -0.686
H 2.785 -2.530 -1.861
H 2.725 -0.181 -2.562
O -0.655 2.561 1.805
H 1.592 0.502 1.633
C -2.212 0.435 0.293
H -2.865 1.115 0.826
H 0.060 -0.959 -0.272
C 1.028 0.348 -1.414
C -2.641 -0.771 -0.070
H 0.228 -0.422 2.225
H -0.898 1.856 -0.591
C -0.290 1.483 1.399
C -0.828 0.973 0.048
H 0.803 0.993 3.153
H 1.046 1.386 -1.725
H -3.649 -1.082 0.158
C 0.642 0.585 2.161
C 1.973 -0.529 -1.873

Structure: C=C[C@H](N/C=C\C=O)C(C)=O

27
C10H15NO
C 0.855 1.789 -2.166
H -1.237 1.835 -2.210
C 1.055 1.177 1.493
H 2.531 1.372 3.003
H -1.122 1.697 0.338
H 1.760 1.540 -1.629
H 1.227 -0.113 -0.000
C -1.893 -2.331 -0.114
C -0.350 1.577 -1.641
C -1.030 -1.532 -1.116
H 4.038 -0.338 2.108
H -2.847 -0.840 1.312
H 0.417 1.948 1.911
C 3.103 -0.147 1.561
H 0.960 2.218 -3.151
H -1.215 -1.662 -2.179
C -1.551 -0.240 -0.446
O 2.869 -0.797 0.534
H -1.471 -3.244 0.298
C 2.242 0.855 2.103
H -2.879 -2.546 -0.524
N 0.601 0.592 0.385
H -1.098 -1.097 1.506
C -1.922 -1.081 0.793
C -0.618 0.958 -0.294
H 0.031 -1.685 -0.919
H -2.458 0.095 -0.954

Structure: C=C[C@H](N/C=C\C=O)C1CCC1

31
C13H15NO2
H 0.324 2.059 1.936
H -2.672 1.500 -2.216
H 1.515 -0.285 -1.234
H -0.908 -1.653 1.143
C 3.681 -0.314 1.236
H 3.681 -0.827 -0.802
H -5.287 -1.501 -0.311
C 5.036 -0.795 1.399
C -2.541 -1.183 -0.160
C 1.912 2.650 0.700
H -4.527 -2.466 -1.602
H 2.617 2.381 -0.074
H 3.184 0.120 2.092
C -3.031 -0.293 -1.111
N 1.855 -0.016 -0.329
H -3.111 -2.047 0.144
C -1.034 1.037 -0.898
H 5.496 -1.199 0.475
C 3.105 -0.407 0.015
C -1.288 -0.954 0.409
C -0.524 0.149 0.054
C -2.269 0.819 -1.480
O -4.231 -0.415 -1.731
H 1.965 3.648 1.108
H -0.459 1.912 -1.173
O 5.667 -0.781 2.438
C -5.031 -1.526 -1.371
C 0.848 0.365 0.650
C 1.015 1.777 1.149
H 0.950 -0.308 1.510
H -5.936 -1.446 -1.964

Structure: C=C[C@H](N/C=C/C=O)c1ccc(OC)cc1

29
C11H16N2
H 0.470 -2.468 0.797
C -2.218 -1.523 2.810
C 1.886 2.933 -0.888
N -3.611 -0.103 1.100
H -1.055 -3.367 2.387
H 1.000 2.550 1.169
C 0.549 1.269 -0.647
H -2.886 -2.178 3.366
H 1.259 3.819 -0.973
H 1.449 -0.651 -0.438
H -0.340 -2.147 -3.284
C -0.307 -0.857 -1.616
H 2.196 1.111 -2.065
C 1.392 1.807 -1.823
H 1.266 -2.030 -2.379
C 1.460 2.061 0.315
H -1.348 -0.566 -1.717
C 0.439 -0.231 -0.473
C -3.031 -0.743 1.869
N -0.191 -0.503 0.819
H -1.794 -0.816 3.529
H -0.454 1.708 -0.671
C -1.143 -2.326 2.122
C 0.232 -1.724 -2.472
H 0.875 2.083 -2.739
H 2.930 3.229 -0.957
H 2.280 1.433 0.664
C -0.278 -1.817 1.232
H -1.027 0.045 0.961

Structure: C=C[C@H](N/C=C\CC#N)C1CCC1

23
C8H12N2O
H -0.241 -2.007 -0.520
N -2.812 1.556 1.274
H -2.489 -1.097 2.960
O 2.244 0.481 -0.776
H -0.921 -0.315 2.904
N 0.064 -0.032 0.001
C -2.384 0.591 1.748
H -0.967 2.933 -2.366
H -1.737 -2.593 1.243
C -0.732 2.056 -1.780
H 1.212 1.872 -2.558
H 3.897 -0.404 -0.036
C 0.461 1.477 -1.886
H -0.261 0.763 0.524
C -0.515 -1.257 0.211
C -1.771 -0.628 2.291
H -1.501 1.686 -1.116
H 2.815 -1.507 -0.914
H 0.850 -0.628 -1.783
C -1.349 -1.588 1.209
H 2.385 -0.952 0.720
C 0.893 0.254 -1.130
C 2.859 -0.662 -0.219

Structure: C=C[C@H](N/C=C\CC#N)OC

29
C13H13FN2
C -2.689 1.161 2.332
C -2.347 0.463 1.252
N 1.601 3.149 -4.069
H 0.373 -0.584 2.638
H 1.414 -2.844 2.748
H 1.511 0.789 -0.225
H -1.978 1.607 -0.868
H -0.367 1.227 1.191
C -0.052 1.528 -1.437
F 1.376 -4.555 0.818
H -0.309 2.071 -2.339
C 2.385 1.840 -1.942
H 3.028 2.499 -1.357
C 0.319 -1.247 1.784
N -1.153 1.043 -0.749
C -0.402 -1.688 -0.464
C 0.901 -2.506 1.860
C 1.233 1.345 -1.109
H 3.010 1.007 -2.269
C -0.335 -0.827 0.627
C -0.994 0.542 0.604
C 1.962 2.574 -3.134
H -3.051 -0.222 0.791
H -0.896 -1.357 -1.367
H 0.135 -3.632 -1.245
H -1.992 1.842 2.803
C 0.173 -2.953 -0.406
H -3.669 1.064 2.776
C 0.814 -3.336 0.757

Structure: C=C[C@H](N/C=C/CC#N)c1ccc(F)cc1